# Conformers (computed, gas phase, atoms numbered as in the SMILES, hydrogens last, machine-learned potential, ±0.4 kJ/mol)

## CC[C@]1(N)N[C@]2(Cl)[C@H](CCC[C@H]2NC(C)=O)CO1

| conformer | shape | ΔE (kJ/mol) |
| --- | --- | --- |
| 1 | C1-C2-C3-N4 66°; C2-C3-N4-H24 56°; C11-C12-N13-C14 -97°; C12-N13-C14-C15 175°; C2 on C3 axial; N4 on C3 equatorial; Cl7 on C6 axial; C12 on C6 equatorial; C9 on C8 equatorial; N5 on C6 equatorial; Cl7 on C6 axial; C17 on C8 equatorial; N13 on C12 equatorial | 0.0 |
| 2 | C1-C2-C3-N4 -58°; C2-C3-N4-H24 177°; C11-C12-N13-C14 -92°; C12-N13-C14-C15 172°; C2 on C3 axial; N4 on C3 equatorial; Cl7 on C6 axial; C12 on C6 equatorial; C9 on C8 equatorial; N5 on C6 equatorial; Cl7 on C6 axial; C17 on C8 equatorial; N13 on C12 equatorial | 3.6 |
| 3 | C1-C2-C3-N4 -57°; C2-C3-N4-H24 177°; C11-C12-N13-C14 -94°; C12-N13-C14-C15 175°; C2 on C3 axial; N4 on C3 equatorial; Cl7 on C6 axial; C12 on C6 equatorial; C9 on C8 equatorial; N5 on C6 equatorial; Cl7 on C6 axial; C17 on C8 equatorial; N13 on C12 equatorial | 3.9 |
| 4 | C1-C2-C3-N4 -175°; C2-C3-N4-H24 46°; C11-C12-N13-C14 -96°; C12-N13-C14-C15 176° | 14.4 |

## CC[C@]1(N)N[C@]2(Cl)[C@@H](CCC[C@H]2NC(C)=O)CO1

| conformer | shape | ΔE (kJ/mol) |
| --- | --- | --- |
| 1 | C1-C2-C3-N4 -178°; C2-C3-N4-H24 44°; C11-C12-N13-C14 -132°; C12-N13-C14-C15 -176°; C2 on C3 equatorial; N4 on C3 axial; Cl7 on C6 equatorial; C12 on C6 axial; C9 on C8 equatorial; N5 on C6 equatorial; Cl7 on C6 axial; C17 on C8 axial; N13 on C12 equatorial; hydrogen bond N4-H···O16 2.01 Å | 0.0 |
| 2 | C1-C2-C3-N4 58°; C2-C3-N4-H24 170°; C11-C12-N13-C14 -101°; C12-N13-C14-C15 178° | 10.6 |
| 3 | C1-C2-C3-N4 68°; C2-C3-N4-H24 61°; C11-C12-N13-C14 -155°; C12-N13-C14-C15 -176°; hydrogen bond N5-H···O16 2.05 Å | 11.6 |
| 4 | C1-C2-C3-N4 -59°; C2-C3-N4-H24 -174°; C11-C12-N13-C14 -156°; C12-N13-C14-C15 -175°; hydrogen bond N5-H···O16 2.03 Å | 15.4 |
| 5 | C1-C2-C3-N4 -60°; C2-C3-N4-H24 179°; C11-C12-N13-C14 -97°; C12-N13-C14-C15 171° | 15.9 |